## Bonds broken and formed, calculated (isolated molecules, 298.15 K, bond dissociation enthalpies in kJ/mol, machine-learned potential, ±3 kJ/mol)

CS(=O)(=O)C1CCCC(C(=O)O)O1 + chloromethane, CCl -> methane, C + CS(=O)(=O)C1CCC(Cl)C(C(=O)O)O1; broken H-C in CS(=O)(=O)C1CCCC(C(=O)O)O1 419.9, C-Cl in chloromethane, CCl 349.7; formed H-C in methane, C 438.0, C-Cl in CS(=O)(=O)C1CCC(Cl)C(C(=O)O)O1 346.4; ΔH 769.6 - 784.4 = -14.8 kJ/mol